Electron affinities of radicals (calculated, isolated molecules, 298.15 K, machine-learned potential, ±1.9 kJ/mol)

radical: anion, electron affinity (kJ/mol)
CCCOC(=O)c1cccc(C([O])=O)c1: CCCOC(=O)c1cccc(C(=O)[O-])c1, 366.7
O=C([CH]Br)OCS: O=C([CH-]Br)OCS, 223.5
O=C(CBr)OC[S]: O=C(CBr)OC[S-], 263.2
COC(O)([CH]S(C)=O)P(C)C: COC(O)([CH-]S(C)=O)P(C)C, 208.2
[CH2]S(=O)CC(O)(OC)P(C)C: [CH2-]S(=O)CC(O)(OC)P(C)C, 221.2
[NH]Cc1ccc(Cl)nc1: [NH-]Cc1ccc(Cl)nc1, 132.6
O=C[CH]SCC(=O)O: O=C[CH-]SCC(=O)O, 237.2
O=CCS[CH]C(=O)O: O=CCS[CH-]C(=O)O, 221.9
[O]C(=O)CSCC=O: O=CCSCC(=O)[O-], 380.4